## Conformers (calculated, isolated molecules, atoms numbered as in the SMILES, hydrogens last, machine-learned potential, ±0.1 kcal/mol)

### NNc1cc(C[C@H]2N[C@H](C(F)(F)F)CS2)c([C@H](N)O)cc1NO

conformer: shape | relative energy (kcal/mol)
1: H24-N1-N2-C3 -83°; N1-N2-C3-C4 16°; C4-C5-C6-C7 -102°; C5-C6-C7-N8 62°; N8-C9-C10-F11 171° | 0.00
2: H24-N1-N2-C3 -154°; N1-N2-C3-C4 8°; C4-C5-C6-C7 -84°; C5-C6-C7-N8 -44°; N8-C9-C10-F11 -58° | 0.59
3: H24-N1-N2-C3 152°; N1-N2-C3-C4 -13°; C4-C5-C6-C7 -64°; C5-C6-C7-N8 -173°; N8-C9-C10-F11 -61° | 0.98
4: H24-N1-N2-C3 -162°; N1-N2-C3-C4 -127°; C4-C5-C6-C7 -65°; C5-C6-C7-N8 -157°; N8-C9-C10-F11 -58° | 1.51
5: H24-N1-N2-C3 -79°; N1-N2-C3-C4 128°; C4-C5-C6-C7 -98°; C5-C6-C7-N8 63°; N8-C9-C10-F11 53° | 1.51

### NNc1cc(C[C@H]2N[C@H](C(F)(F)F)CS2)c([C@@H](N)O)cc1NO

1: H24-N1-N2-C3 162°; N1-N2-C3-C4 127°; C4-C5-C6-C7 -76°; C5-C6-C7-N8 -49°; N8-C9-C10-F11 -58°; hydrogen bond N18-H···N8 2.21 Å | 0.00
2: H24-N1-N2-C3 81°; N1-N2-C3-C4 -14°; C4-C5-C6-C7 -23°; C5-C6-C7-N8 79°; N8-C9-C10-F11 63° | 1.38
3: H24-N1-N2-C3 -80°; N1-N2-C3-C4 126°; C4-C5-C6-C7 -84°; C5-C6-C7-N8 -49°; N8-C9-C10-F11 -177° | 2.29
4: H24-N1-N2-C3 -150°; N1-N2-C3-C4 13°; C4-C5-C6-C7 93°; C5-C6-C7-N8 179°; N8-C9-C10-F11 53° | 2.81
5: H24-N1-N2-C3 -82°; N1-N2-C3-C4 15°; C4-C5-C6-C7 -72°; C5-C6-C7-N8 180°; N8-C9-C10-F11 59° | 3.12

### NNc1cc(C[C@H]2N[C@@H](C(F)(F)F)CS2)c([C@H](N)O)cc1NO

1: H24-N1-N2-C3 -80°; N1-N2-C3-C4 14°; C4-C5-C6-C7 101°; C5-C6-C7-N8 -180°; N8-C9-C10-F11 55° | 0.00
2: H24-N1-N2-C3 79°; N1-N2-C3-C4 -17°; C4-C5-C6-C7 -86°; C5-C6-C7-N8 -46°; N8-C9-C10-F11 54°; hydrogen bond N2-H···O23 2.14 Å | 1.06
3: H24-N1-N2-C3 -83°; N1-N2-C3-C4 -105°; C4-C5-C6-C7 -74°; C5-C6-C7-N8 179°; N8-C9-C10-F11 174° | 1.67
4: H24-N1-N2-C3 163°; N1-N2-C3-C4 127°; C4-C5-C6-C7 -90°; C5-C6-C7-N8 -69°; N8-C9-C10-F11 59°; hydrogen bond N8-H···N18 2.10 Å | 2.46
5: H24-N1-N2-C3 -152°; N1-N2-C3-C4 11°; C4-C5-C6-C7 -89°; C5-C6-C7-N8 66°; N8-C9-C10-F11 61° | 4.57

### NNc1cc(C[C@H]2N[C@@H](C(F)(F)F)CS2)c([C@@H](N)O)cc1NO

1: H24-N1-N2-C3 -152°; N1-N2-C3-C4 14°; C4-C5-C6-C7 -63°; C5-C6-C7-N8 -165°; N8-C9-C10-F11 174° | 0.00
2: H24-N1-N2-C3 -81°; N1-N2-C3-C4 15°; C4-C5-C6-C7 -101°; C5-C6-C7-N8 61°; N8-C9-C10-F11 -59° | 1.79
3: H24-N1-N2-C3 -82°; N1-N2-C3-C4 15°; C4-C5-C6-C7 -100°; C5-C6-C7-N8 60°; N8-C9-C10-F11 -60° | 1.87
4: H24-N1-N2-C3 -79°; N1-N2-C3-C4 114°; C4-C5-C6-C7 93°; C5-C6-C7-N8 178°; N8-C9-C10-F11 174° | 3.27
5: H24-N1-N2-C3 174°; N1-N2-C3-C4 -12°; C4-C5-C6-C7 -19°; C5-C6-C7-N8 74°; N8-C9-C10-F11 174° | 6.28

### Nc1ccc([C@H]2CCCC2=O)cc1

1: H14-N1-C2-C3 -27°; C4-C5-C6-C7 0° | 0.00
2: H14-N1-C2-C3 27°; C4-C5-C6-C7 -4° | 0.27
3: H14-N1-C2-C3 -155°; C4-C5-C6-C7 -106° | 0.79

### C=CCCCC(N)=O

1: C1-C2-C3-C4 -121°; C2-C3-C4-C5 62°; C3-C4-C5-C6 63°; C4-C5-C6-N7 -128°; C5-C6-N7-H18 13° | 0.00
2: C1-C2-C3-C4 -117°; C2-C3-C4-C5 -176°; C3-C4-C5-C6 68°; C4-C5-C6-N7 -152°; C5-C6-N7-H18 -173° | 0.67
3: C1-C2-C3-C4 -120°; C2-C3-C4-C5 58°; C3-C4-C5-C6 -81°; C4-C5-C6-N7 151°; C5-C6-N7-H18 -174° | 0.73
4: C1-C2-C3-C4 116°; C2-C3-C4-C5 178°; C3-C4-C5-C6 67°; C4-C5-C6-N7 -151°; C5-C6-N7-H18 -171° | 0.90
5: C1-C2-C3-C4 -119°; C2-C3-C4-C5 64°; C3-C4-C5-C6 179°; C4-C5-C6-N7 178°; C5-C6-N7-H18 -175° | 1.00